A relaxed molecule: computed positions (Å); atoms in the order of the SMILES, hydrogens last

# C/N=C(/CCO)Oc1ccccc1

26
C/N=C(/CCO)Oc1ccccc1
C 2.743 -0.050 1.519
N 2.322 0.301 0.173
C 1.118 0.610 -0.047
C 0.626 1.019 -1.405
C 1.575 0.628 -2.526
O 2.828 1.267 -2.431
O 0.199 0.726 0.980
C -0.989 0.038 0.854
C -1.026 -1.245 0.319
C -2.242 -1.919 0.259
C -3.401 -1.324 0.741
C -3.344 -0.043 1.284
C -2.138 0.645 1.340
H 1.915 -0.327 2.169
H 3.263 0.800 1.959
H 3.451 -0.873 1.452
H -0.358 0.583 -1.583
H 0.496 2.105 -1.389
H 1.693 -0.461 -2.534
H 1.143 0.924 -3.480
H 3.174 1.002 -1.568
H -0.116 -1.707 -0.040
H -2.275 -2.915 -0.157
H -4.340 -1.854 0.697
H -4.242 0.424 1.661
H -2.073 1.641 1.753

Bonds of each atom but hydrogen, with their lengths:
C1: N2 1.453, H14 1.088, H15 1.089, H16 1.088
N2: C1 1.453, C3 1.262
C3: N2 1.262, C4 1.501, O7 1.383
C4: C3 1.501, C5 1.520, H17 1.091, H18 1.094
C5: C4 1.520, O6 1.410, H19 1.095, H20 1.088
O6: C5 1.410, H21 0.967
O7: C3 1.383, C8 1.379
C8: O7 1.379, C9 1.391, C13 1.387
C9: C8 1.391, C10 1.392, H22 1.082
C10: C9 1.392, C11 1.389, H23 1.080
C11: C10 1.389, C12 1.393, H24 1.079
C12: C11 1.393, C13 1.390, H25 1.080
C13: C8 1.387, C12 1.390, H26 1.080

Double bond: N2=C3
Aromatic bonds: C8:C9, C8:C13, C9:C10, C10:C11, C11:C12, C12:C13

N2=C3 Z: C1 and O7 on the same side